A relaxed molecule: calculated positions (Å); atoms in the order of the SMILES, hydrogens last

O=Cc1ccc(Cc2ccccc2)[nH]1

| atom | x (Å) | y (Å) | z (Å) |
| --- | --- | --- | --- |
| O1 | 3.902 | -0.074 | -0.294 |
| C2 | 3.588 | 1.090 | -0.466 |
| C3 | 2.262 | 1.600 | -0.215 |
| C4 | 1.728 | 2.869 | -0.367 |
| C5 | 0.370 | 2.796 | 0.011 |
| C6 | 0.111 | 1.488 | 0.388 |
| C7 | -1.139 | 0.858 | 0.916 |
| C8 | -1.337 | -0.548 | 0.408 |
| C9 | -1.671 | -0.774 | -0.928 |
| C10 | -1.824 | -2.067 | -1.409 |
| C11 | -1.636 | -3.155 | -0.561 |
| C12 | -1.299 | -2.941 | 0.768 |
| C13 | -1.151 | -1.642 | 1.249 |
| N14 | 1.264 | 0.782 | 0.247 |
| H15 | 4.316 | 1.833 | -0.830 |
| H16 | 2.265 | 3.735 | -0.714 |
| H17 | -0.349 | 3.597 | 0.018 |
| H18 | -1.109 | 0.845 | 2.007 |
| H19 | -1.981 | 1.488 | 0.630 |
| H20 | -1.807 | 0.071 | -1.592 |
| H21 | -2.087 | -2.228 | -2.446 |
| H22 | -1.753 | -4.162 | -0.937 |
| H23 | -1.152 | -3.780 | 1.434 |
| H24 | -0.892 | -1.477 | 2.288 |
| H25 | 1.381 | -0.207 | 0.394 |

Double bond: O1=C2
Aromatic bonds: C3:C4, C3:N14, C4:C5, C5:C6, C6:N14, C8:C9, C8:C13, C9:C10, C10:C11, C11:C12, C12:C13

Angles: O1–C2–C3 123°, C2–C3–C4 131°, C2–C3–N14 121°, C4–C3–N14 108°, C3–C4–C5 107°, C4–C5–C6 108°, C5–C6–C7 131°, C5–C6–N14 108°, C7–C6–N14 122°, C6–C7–C8 113°, C7–C8–C9 120°, C7–C8–C13 121°, C9–C8–C13 119°, C8–C9–C10 121°, C9–C10–C11 120°, C10–C11–C12 120°, C11–C12–C13 120°, C8–C13–C12 121°, C3–N14–C6 110°